Conformers (calculated, isolated molecules, atoms numbered as in the SMILES, hydrogens last, ±0.4 kJ/mol)

CC(C)(C)CC(=O)Nc1cccc(F)c1:

conformer	shape	ΔE (kJ/mol)
1	C1-C2-C5-C6 -63°; C2-C5-C6-O7 -83°; C5-C6-N8-C9 -177°; C6-N8-C9-C10 174°	0.0
2	C1-C2-C5-C6 -56°; C2-C5-C6-O7 -20°; C5-C6-N8-C9 175°; C6-N8-C9-C10 -177°	3.5
3	C1-C2-C5-C6 -171°; C2-C5-C6-O7 -71°; C5-C6-N8-C9 3°; C6-N8-C9-C10 -124°	15.3
4	C1-C2-C5-C6 -170°; C2-C5-C6-O7 -55°; C5-C6-N8-C9 6°; C6-N8-C9-C10 -64°	18.6
5	C1-C2-C5-C6 -180°; C2-C5-C6-O7 0°; C5-C6-N8-C9 0°; C6-N8-C9-C10 -180°	20.4

CC(C)(C)CC(=O)Nc1cccc(S(C)(=O)=O)c1:

conformer	shape	ΔE (kJ/mol)
1	C1-C2-C5-C6 -175°; C2-C5-C6-O7 -77°; C5-C6-N8-C9 -175°; C6-N8-C9-C10 -1°; C12-C13-S14-C15 -83°	0.0
2	C1-C2-C5-C6 -179°; C2-C5-C6-O7 -81°; C5-C6-N8-C9 -174°; C6-N8-C9-C10 -6°; C12-C13-S14-C15 -85°	0.1
3	C1-C2-C5-C6 60°; C2-C5-C6-O7 83°; C5-C6-N8-C9 174°; C6-N8-C9-C10 18°; C12-C13-S14-C15 -84°	0.4
4	C1-C2-C5-C6 -57°; C2-C5-C6-O7 -76°; C5-C6-N8-C9 -179°; C6-N8-C9-C10 -165°; C12-C13-S14-C15 102°	2.5
5	C1-C2-C5-C6 -180°; C2-C5-C6-O7 -1°; C5-C6-N8-C9 -179°; C6-N8-C9-C10 2°; C12-C13-S14-C15 -80°	4.1